Calculated conformers (gas phase, atoms numbered as in the SMILES, hydrogens last, machine-learned potential, ±0.1 kcal/mol):

**CS(=O)(=O)N1CC[C@@H](CN)C1**

conformer  shape                                                     energy above the lowest (kcal/mol)
1          C1-S2-N5-C6 74°; C7-C8-C9-N10 178°; C8-C9-N10-H22 70°     0.00
2          C1-S2-N5-C6 74°; C7-C8-C9-N10 -65°; C8-C9-N10-H22 -171°   0.06
3          C1-S2-N5-C6 -73°; C7-C8-C9-N10 176°; C8-C9-N10-H22 -174°  0.19
4          C1-S2-N5-C6 -70°; C7-C8-C9-N10 60°; C8-C9-N10-H22 -157°   0.40
5          C1-S2-N5-C6 73°; C7-C8-C9-N10 56°; C8-C9-N10-H22 163°     0.78

**CC(=O)c1nsc2c1C[C@@H]2NC(=O)Nc1cccc2ccnnc12**

conformer  shape                                                                                                                                     energy above the lowest (kcal/mol)
1          C1-C2-C4-N5 -1°; C9-C10-N11-C12 -168°; C10-N11-C12-O13 -11°; N11-C12-N14-C15 -178°; C12-N14-C15-C16 -1°                                   0.00
2          C1-C2-C4-N5 1°; C9-C10-N11-C12 114°; C10-N11-C12-O13 8°; N11-C12-N14-C15 -179°; C12-N14-C15-C16 1°; hydrogen bond N14-H···N23 2.10 Å      0.50
3          C1-C2-C4-N5 -1°; C9-C10-N11-C12 -161°; C10-N11-C12-O13 170°; N11-C12-N14-C15 171°; C12-N14-C15-C16 20°; hydrogen bond N14-H···N23 2.09 Å  1.04
4          C1-C2-C4-N5 -3°; C9-C10-N11-C12 -58°; C10-N11-C12-O13 10°; N11-C12-N14-C15 -179°; C12-N14-C15-C16 -1°; hydrogen bond N14-H···N23 2.10 Å   1.66
5          C1-C2-C4-N5 0°; C9-C10-N11-C12 68°; C10-N11-C12-O13 -165°; N11-C12-N14-C15 179°; C12-N14-C15-C16 -1°; hydrogen bond N14-H···N23 2.09 Å    1.71

**O=[N+]([O-])CCCC[N+](=O)[O-]**

conformer  shape                                                                                      energy above the lowest (kcal/mol)
1          O1-N2-C4-C5 -77°; N2-C4-C5-C6 -56°; C4-C5-C6-C7 -57°; C5-C6-C7-N8 -55°; C6-C7-N8-O9 -77°   0.00
2          O1-N2-C4-C5 126°; N2-C4-C5-C6 -61°; C4-C5-C6-C7 -180°; C5-C6-C7-N8 61°; C6-C7-N8-O9 -126°  0.88
3          O1-N2-C4-C5 65°; N2-C4-C5-C6 60°; C4-C5-C6-C7 174°; C5-C6-C7-N8 60°; C6-C7-N8-O9 66°       1.96
4          O1-N2-C4-C5 100°; N2-C4-C5-C6 179°; C4-C5-C6-C7 179°; C5-C6-C7-N8 -62°; C6-C7-N8-O9 129°   2.38
5          O1-N2-C4-C5 89°; N2-C4-C5-C6 -180°; C4-C5-C6-C7 180°; C5-C6-C7-N8 180°; C6-C7-N8-O9 -88°   2.85

**CCc1ccc(-c2ccc(F)cc2)s1**

conformer  shape                                 energy above the lowest (kcal/mol)
1          C1-C2-C3-C4 -117°; C5-C6-C7-C8 -154°  0.00
2          C1-C2-C3-C4 -121°; C5-C6-C7-C8 151°   0.01
3          C1-C2-C3-C4 104°; C5-C6-C7-C8 25°     0.02
4          C1-C2-C3-C4 0°; C5-C6-C7-C8 -154°     0.25

**C[Si](C)(C)c1ccc(CCC2CCCCCC2)nn1**

conformer  shape                                                                          energy above the lowest (kcal/mol)
1          C1-Si2-C5-C6 118°; C7-C8-C9-C10 72°; C8-C9-C10-C11 60°; C9-C10-C11-C12 56°     0.00
2          C1-Si2-C5-C6 -3°; C7-C8-C9-C10 91°; C8-C9-C10-C11 177°; C9-C10-C11-C12 160°    0.70
3          C1-Si2-C5-C6 -46°; C7-C8-C9-C10 -124°; C8-C9-C10-C11 58°; C9-C10-C11-C12 55°   1.15
4          C1-Si2-C5-C6 -162°; C7-C8-C9-C10 83°; C8-C9-C10-C11 177°; C9-C10-C11-C12 57°   1.32
5          C1-Si2-C5-C6 124°; C7-C8-C9-C10 -134°; C8-C9-C10-C11 81°; C9-C10-C11-C12 170°  1.54

**c1ccc2c(SCCN[C@@H]3CN[C@H]4C[C@H]43)nccc2c1**

conformer  shape                                                                                         energy above the lowest (kcal/mol)
1          C4-C5-S6-C7 166°; C5-S6-C7-C8 -87°; S6-C7-C8-N9 60°; C7-C8-N9-C10 175°; C8-N9-C10-C11 -176°   0.00
2          C4-C5-S6-C7 -156°; C5-S6-C7-C8 88°; S6-C7-C8-N9 -61°; C7-C8-N9-C10 -82°; C8-N9-C10-C11 -74°   0.59
3          C4-C5-S6-C7 158°; C5-S6-C7-C8 -98°; S6-C7-C8-N9 57°; C7-C8-N9-C10 67°; C8-N9-C10-C11 -159°    1.38
4          C4-C5-S6-C7 178°; C5-S6-C7-C8 -79°; S6-C7-C8-N9 177°; C7-C8-N9-C10 -178°; C8-N9-C10-C11 -68°  1.92
5          C4-C5-S6-C7 175°; C5-S6-C7-C8 -79°; S6-C7-C8-N9 -179°; C7-C8-N9-C10 -63°; C8-N9-C10-C11 -62°  1.95